Calculated bonds broken and formed (isolated molecules, 298.15 K, bond dissociation enthalpies in kJ/mol, from a machine-learned potential, ±3 kJ/mol):

O=C(O)C1CC(Cc2ccccc2)CCC1=O + F -> O=C1CCC(Cc2ccccc2)CC1F + O=CO
Broken: C-C in O=C(O)C1CC(Cc2ccccc2)CCC1=O 346.0, F-H in F 570.3
Formed: C-F in O=C1CCC(Cc2ccccc2)CC1F 431.0, C-H in O=CO 411.6
ΔH = 916.3 - 842.6 = 73.7 kJ/mol